**Geometry, computed (gas phase, Å, at the energy minimum)**

27
C11H14N2
N -0.1102 -1.3128 1.7915
C 0.8934 1.2415 0.3547
H -0.3359 2.8643 -2.9139
H -0.8831 -2.0779 -0.5604
C -0.8843 1.7926 -1.1425
H 0.7059 -3.1027 2.4404
H -0.7889 -4.6407 1.1222
H -1.9353 1.7781 -1.4015
C -0.6937 -3.5808 0.9104
H -2.1056 -0.9637 2.2316
H -2.4524 0.9668 0.9326
C -1.2776 -0.5761 1.6512
C -0.2496 -2.7278 2.0675
H 2.8508 1.8933 -0.2289
H -0.9571 -2.8386 2.8929
H 0.5813 -1.1122 1.0833
H -1.2598 -3.8044 -1.1000
C 1.8023 1.8579 -0.4969
H 1.2485 0.8449 1.2965
C 1.3773 2.4447 -1.6875
C -0.9553 -3.1288 -0.3142
H 3.1439 3.3312 -2.1424
C -0.4709 1.1800 0.0475
N 2.2968 3.0076 -2.5795
C 0.0156 2.4088 -1.9967
H 1.9050 3.7197 -3.1730
C -1.4609 0.5352 0.9150

Structure: C=CCN/C=C\c1ccc(N)cc1